# Geometry, computed (gas phase, Å, at the energy minimum)

20
C6H10O3S
C 0.13 1.01 -0.70
H -1.37 -2.13 3.16
O 1.08 1.57 -1.56
H -0.73 1.68 -0.57
C 0.51 2.20 -2.70
O -0.61 -1.15 -0.12
H -0.20 -3.46 3.29
H 0.77 1.46 1.35
C -0.14 -0.51 1.09
H -0.19 2.98 -2.39
H 1.33 2.64 -3.25
C 0.74 0.64 0.63
H -0.01 1.48 -3.33
H -1.05 -3.20 1.76
H -1.03 -0.16 1.63
S 0.75 -1.65 2.12
C -0.62 -2.71 2.62
O -0.69 -0.67 -2.30
H 1.76 0.29 0.45
C -0.43 -0.33 -1.19
SMILES: CO[C@@H]1C[C@H](SC)OC1=O